**Calculated isomers (gas phase, 298.15 K, machine-learned potential, ±0.19 kcal/mol)**

C7H14O2Si:

{"isomer": "C[Si](C)(C)O/C=C\\[C@@H]1CO1", "relative_enthalpy_kcal_per_mol": 0.0}
{"isomer": "C[Si](C)(C)O/C=C/[C@@H]1CO1", "relative_enthalpy_kcal_per_mol": 0.3}

C4H7F2NS:

{"isomer": "CS/C=N/CC(F)F", "relative_enthalpy_kcal_per_mol": 0.0}
{"isomer": "CS/C=N\\CC(F)F", "relative_enthalpy_kcal_per_mol": 1.8}